Vibrations, calculated (gas phase, harmonic)

C#CC/C=C/C=N\CC#N, C8H8N2

Harmonic vibrations (cm^-1): 36, 42, 86, 129, 177, 188, 226, 318, 320, 348, 382, 449, 556, 639, 653, 667, 681, 780, 894, 906, 965, 974, 991, 1008, 1020, 1056, 1158, 1240, 1251, 1282, 1342, 1354, 1367, 1410, 1465, 1500, 1668, 1704, 2183, 2294, 3034, 3044, 3066, 3113, 3119, 3152, 3192, 3463
Zero-point energy: 87.0 kcal/mol
Entropy at 298.15 K (vibrations below 60 cm^-1 counted as 60): 426.2 J/(mol K)
Rotational constants (GHz): 1.905, 0.804, 0.618

C#CC/C=C\C=N/CC#N, C8H8N2

Harmonic vibrations (cm^-1): 22, 32, 53, 145, 164, 200, 255, 306, 322, 348, 439, 488, 522, 613, 652, 662, 666, 762, 902, 930, 954, 971, 982, 1010, 1016, 1028, 1143, 1237, 1256, 1290, 1321, 1353, 1397, 1455, 1476, 1501, 1654, 1696, 2180, 2294, 3044, 3046, 3115, 3120, 3148, 3168, 3196, 3463
Zero-point energy: 87.2 kcal/mol
Entropy at 298.15 K (vibrations below 60 cm^-1 counted as 60): 427.0 J/(mol K)
Rotational constants (GHz): 3.786, 0.512, 0.480